**Computed proton affinities (gas phase, 298.15 K, from a machine-learned potential, ±2 kJ/mol)**

COC(=O)CCc1cccc(C(C)(C)C)c1:

ion formed	atom	proton affinity (kJ/mol)
COC(=[OH+])CCc1cccc(C(C)(C)C)c1	O	873
C[OH+]C(=O)CCc1cccc(C(C)(C)C)c1	O	807

COC(=O)CCc1cccc(C(C)=O)c1:

ion formed	atom	proton affinity (kJ/mol)
COC(=O)CCc1cccc(C(C)=[OH+])c1	O	880
COC(=[OH+])CCc1cccc(C(C)=O)c1	O	869

COC(=O)CCc1cccc(C(F)(F)F)c1:

ion formed	atom	proton affinity (kJ/mol)
COC(=[OH+])CCc1cccc(C(F)(F)F)c1	O	844
C[OH+]C(=O)CCc1cccc(C(F)(F)F)c1	O	772

COC(=O)CCc1cccc(C)c1:

ion formed	atom	proton affinity (kJ/mol)
COC(=[OH+])CCc1cccc(C)c1	O	872
C[OH+]C(=O)CCc1cccc(C)c1	O	803

COC(=O)CCc1cccc(CN)c1:

ion formed	atom	proton affinity (kJ/mol)
COC(=O)CCc1cccc(C[NH3+])c1	N	969
COC(=[OH+])CCc1cccc(CN)c1	O	878

COC(=O)CCc1cccc(Cl)c1:

ion formed	atom	proton affinity (kJ/mol)
COC(=[OH+])CCc1cccc(Cl)c1	O	854
C[OH+]C(=O)CCc1cccc(Cl)c1	O	782

COC(=O)CCc1cccc(N(C)C)c1:

ion formed	atom	proton affinity (kJ/mol)
COC(=O)CCc1cccc([NH+](C)C)c1	N	964
COC(=[OH+])CCc1cccc(N(C)C)c1	O	889
C[OH+]C(=O)CCc1cccc(N(C)C)c1	O	826

COC(=O)CCc1cccc(O)c1:

ion formed	atom	proton affinity (kJ/mol)
COC(=[OH+])CCc1cccc(O)c1	O	869
C[OH+]C(=O)CCc1cccc(O)c1	O	799
COC(=O)CCc1cccc([OH2+])c1	O	768

COC(=O)CCc1cccc(OC(C)=O)c1:

ion formed	atom	proton affinity (kJ/mol)
COC(=[OH+])CCc1cccc(OC(C)=O)c1	O	905
COC(=O)CCc1cccc(OC(C)=[OH+])c1	O	887
C[OH+]C(=O)CCc1cccc(OC(C)=O)c1	O	845

COC(=O)CCc1cccc(OC)c1:

ion formed	atom	proton affinity (kJ/mol)
COC(=[OH+])CCc1cccc(OC)c1	O	875
COC(=O)CCc1cccc([OH+]C)c1	O	807
COc1cccc(CCC(=O)[OH+]C)c1	O	806

COC(=O)CCc1cccc(SC)c1:

ion formed	atom	proton affinity (kJ/mol)
COC(=[OH+])CCc1cccc(SC)c1	O	870
COC(=O)CCc1cccc([SH+]C)c1	S	860
C[OH+]C(=O)CCc1cccc(SC)c1	O	802

COC(=O)CCc1cccc([N+](=O)[O-])c1:

ion formed	atom	proton affinity (kJ/mol)
COC(=[OH+])CCc1cccc([N+](=O)[O-])c1	O	832
C[OH+]C(=O)CCc1cccc([N+](=O)[O-])c1	O	765